Computed bond lengths and angles (gas phase, atoms numbered as in the SMILES, hydrogens last)

CN(c1cn([C@H](F)O/C=N/O)cn1)c1nc2ccc(NO)cc2o1:

| bond | length (Å) |
| --- | --- |
| C1-N2 | 1.459 |
| N2-C3 | 1.396 |
| C3:C4 | 1.370 |
| C4:N5 | 1.387 |
| N5-C6 | 1.415 |
| C6-F7 | 1.364 |
| C6-O8 | 1.393 |
| O8-C9 | 1.355 |
| C9=N10 | 1.266 |
| N10-O11 | 1.403 |
| N5:C12 | 1.358 |
| C12:N13 | 1.309 |
| N2-C14 | 1.351 |
| C14:N15 | 1.298 |
| N15:C16 | 1.398 |
| C16:C17 | 1.389 |
| C17:C18 | 1.389 |
| C18:C19 | 1.403 |
| C19-N20 | 1.419 |
| N20-O21 | 1.424 |
| C19:C22 | 1.393 |
| C22:C23 | 1.379 |
| C23:O24 | 1.375 |
| N13:C3 | 1.374 |
| O24:C14 | 1.369 |
| C23:C16 | 1.388 |

| angle | value (degrees) |
| --- | --- |
| C1-N2-C3 | 120.3 |
| C1-N2-C14 | 119.3 |
| C3-N2-C14 | 120.4 |
| N2-C3-C4 | 129.6 |
| N2-C3-N13 | 119.3 |
| C4-C3-N13 | 111.1 |
| C3-C4-N5 | 104.2 |
| C4-N5-C6 | 125.3 |
| C4-N5-C12 | 107.6 |
| C6-N5-C12 | 127.1 |
| N5-C6-F7 | 110.2 |
| N5-C6-O8 | 107.5 |
| F7-C6-O8 | 108.3 |
| C6-O8-C9 | 116.3 |

NC[C@H]1CN[C@H](F)[C@@H]1C/C=N/c1cc(F)cc(Br)c1:

| bond | length (Å) |
| --- | --- |
| N1-C2 | 1.464 |
| C2-C3 | 1.520 |
| C3-C4 | 1.538 |
| C4-N5 | 1.464 |
| N5-C6 | 1.408 |
| C6-F7 | 1.424 |
| C6-C8 | 1.523 |
| C8-C9 | 1.518 |
| C9-C10 | 1.492 |
| C10=N11 | 1.274 |
| N11-C12 | 1.410 |
| C12:C13 | 1.394 |
| C13:C14 | 1.380 |
| C14-F15 | 1.340 |
| C14:C16 | 1.386 |
| C16:C17 | 1.387 |
| C17-Br18 | 1.887 |
| C17:C19 | 1.388 |
| C8-C3 | 1.548 |
| C19:C12 | 1.396 |

| angle | value (degrees) |
| --- | --- |
| N1-C2-C3 | 110.9 |
| C2-C3-C4 | 111.7 |
| C2-C3-C8 | 112.0 |
| C4-C3-C8 | 104.7 |
| C3-C4-N5 | 103.2 |
| C4-N5-C6 | 107.4 |
| N5-C6-F7 | 111.5 |
| N5-C6-C8 | 103.5 |
| F7-C6-C8 | 108.6 |
| C6-C8-C9 | 114.7 |
| C6-C8-C3 | 103.9 |
| C9-C8-C3 | 113.3 |
| C8-C9-C10 | 114.9 |
| C9-C10-N11 | 122.4 |

NC[C@H]1CN[C@@H](F)[C@H]1C/C=N/c1cc(F)cc(Br)c1:

| bond | length (Å) |
| --- | --- |
| N1-C2 | 1.459 |
| C2-C3 | 1.528 |
| C3-C4 | 1.546 |
| C4-N5 | 1.466 |
| N5-C6 | 1.404 |
| C6-F7 | 1.427 |
| C6-C8 | 1.515 |
| C8-C9 | 1.518 |
| C9-C10 | 1.492 |
| C10=N11 | 1.273 |
| N11-C12 | 1.410 |
| C12:C13 | 1.395 |
| C13:C14 | 1.380 |
| C14-F15 | 1.340 |
| C14:C16 | 1.386 |
| C16:C17 | 1.387 |
| C17-Br18 | 1.887 |
| C17:C19 | 1.388 |
| C8-C3 | 1.552 |
| C19:C12 | 1.396 |

| angle | value (degrees) |
| --- | --- |
| N1-C2-C3 | 114.8 |
| C2-C3-C4 | 111.1 |
| C2-C3-C8 | 114.9 |
| C4-C3-C8 | 104.0 |
| C3-C4-N5 | 104.6 |
| C4-N5-C6 | 108.3 |
| N5-C6-F7 | 112.0 |
| N5-C6-C8 | 103.6 |
| F7-C6-C8 | 108.3 |
| C6-C8-C9 | 113.1 |
| C6-C8-C3 | 103.1 |
| C9-C8-C3 | 117.4 |
| C8-C9-C10 | 114.2 |
| C9-C10-N11 | 122.3 |